Distorted molecules: computed positions (Å) and forces (meV/Å, ±9); atoms in the order of the SMILES, hydrogens last

# O=C(O)N(c1ccco1)C(F)F

Energy above the relaxed shape: 308 meV

atom x y z Fx Fy Fz
O1 1.289 2.046 -0.527 298 -305 76
C2 1.690 0.906 -0.526 -3058 994 456
O3 2.893 0.547 -0.835 457 -3268 246
N4 0.837 -0.165 -0.214 693 50 -185
C5 -0.498 0.085 0.123 -696 -47 -489
C6 -1.166 0.102 1.307 -359 362 -1974
C7 -2.533 0.385 0.963 25 177 282
C8 -2.598 0.512 -0.386 2834 -961 1664
O9 -1.357 0.278 -0.932 -2 326 495
C10 1.294 -1.508 -0.230 314 -166 -156
F11 0.516 -2.277 -1.033 123 243 316
F12 1.232 -2.035 1.008 -357 -275 340
H13 3.372 1.300 -1.040 1447 2419 -631
H14 -0.695 -0.045 2.220 374 -156 1448
H15 -3.343 0.538 1.653 -65 -82 -3
H16 -3.334 0.684 -1.064 -1921 496 -1577
H17 2.330 -1.586 -0.536 -108 196 -308

# CCC(=O)/C=C\C1CC1

Energy above the relaxed shape: 234 meV

atom x y z Fx Fy Fz
C1 -2.409 -2.792 -0.033 292 -1153 77
C2 -1.128 -2.317 0.642 -7 -1711 -403
C3 -0.632 -1.022 0.106 -752 1487 -271
O4 -1.270 -0.387 -0.742 736 -745 627
C5 0.590 -0.523 0.760 16 1136 -1184
C6 1.206 0.653 0.464 804 -572 1459
C7 0.788 1.707 -0.445 494 -2 -388
C8 1.136 3.141 -0.048 -1399 -260 -1768
C9 1.926 2.474 -1.124 -1131 366 -92
H10 -2.729 -3.784 0.334 165 514 249
H11 -3.210 -2.095 0.104 -401 379 10
H12 -2.266 -2.967 -1.092 104 375 -271
H13 -1.286 -2.254 1.724 237 156 -96
H14 -0.313 -3.079 0.481 -649 649 288
H15 1.002 -1.164 1.496 485 -440 556
H16 2.155 0.859 1.054 -1168 -140 -774
H17 -0.103 1.505 -1.039 321 260 304
H18 0.374 3.872 -0.338 518 -221 214
H19 1.596 3.275 0.875 593 252 1384
H20 2.930 2.224 -0.903 713 -390 191
H21 1.738 2.766 -2.142 27 62 -111